**Electron affinities of radicals (computed, gas phase, 298.15 K, from a machine-learned potential, ±1.8 kJ/mol)**

radical: anion; electron affinity (kJ/mol)
[NH]CC(=O)C=CO: [NH-]CC(=O)C=CO; 112
N[CH]C(=O)C=CO: N[CH-]C(=O)C=CO; 146
NCC(=O)C=C[O]: NCC(=O)C=C[O-]; 291
NC[CH]C(=O)C=CO: NC[CH-]C(=O)C=CO; 228
NCCC(=O)C=C[O]: NCCC(=O)C=C[O-]; 286